A distorted molecule: calculated positions (nm), displacements from the relaxed shape (nm), forces (kJ/mol/nm, ±9) and work on the way back, half of force times distance (kJ/mol); atoms in the order of the SMILES, hydrogens last

C/C(=N\O)C1CCC1:

atom	x (nm)	y (nm)	z (nm)	dx (nm)	dy (nm)	dz (nm)	Fx (kJ/mol/nm)	Fy (kJ/mol/nm)	Fz (kJ/mol/nm)	work (kJ/mol)
C1	0.0577	0.0712	-0.2002	0.0039	-0.0018	0.0067	4464	-775	-3851	3.5
C2	0.0001	0.0842	-0.0713	0.0095	0.0036	0.0000	-2058	-2991	2155	15.2
N3	-0.0384	0.1905	-0.0221	-0.0034	0.0001	-0.0109	-1006	1204	3613	17.9
O4	0.0080	0.3032	-0.0753	0.0041	0.0025	0.0149	3345	-5901	-8468	63.6
C5	-0.0442	-0.0408	0.0205	-0.0011	0.0051	0.0207	2448	-928	-12259	130.6
C6	0.0833	-0.1353	0.0410	0.0088	0.0001	-0.0067	-6090	4262	4163	40.5
C7	0.0173	-0.1850	0.1615	0.0280	-0.0145	-0.0102	-8584	-1429	3590	128.1
C8	-0.0955	-0.0500	0.1447	-0.0009	-0.0064	-0.0002	-2291	1373	7633	4.1
H9	0.0731	-0.0328	-0.2483	0.0065	-0.0022	-0.0109	-451	1324	1325	10.1
H10	0.1656	0.1214	-0.2124	0.0149	-0.0012	-0.0060	-1847	-1081	812	15.5
H11	0.0114	0.1291	-0.2792	0.0193	0.0042	0.0010	-819	169	204	7.4
H12	-0.0120	0.3646	-0.0234	0.0087	-0.0101	0.0109	-2787	7521	6639	13.9
H13	-0.1205	-0.1054	-0.0868	-0.0109	0.0000	-0.0234	1660	1286	3125	45.6
H14	0.1438	-0.0712	0.0795	-0.0166	0.0029	0.0047	5301	3262	896	37.2
H15	0.0848	-0.2025	-0.0213	-0.0221	0.0140	-0.0041	1988	-6062	-6570	50.9
H16	0.0269	-0.1694	0.2703	-0.0137	0.0087	0.0030	1591	-854	-720	15.7
H17	-0.0810	-0.2822	0.1500	-0.0121	-0.0212	-0.0050	3446	2482	68	47.3
H18	-0.2101	-0.0520	0.1648	-0.0080	-0.0032	0.0048	1907	-423	-569	8.3
H19	-0.0657	0.0479	0.2176	-0.0106	0.0050	0.0199	-214	-2438	-1785	22.7

Sum of the work: 678.4 kJ/mol. Energy above the relaxed shape: 742.9 kJ/mol